Calculated geometry (isolated molecules, Å, at the energy minimum)

36
C12H20N4
H -0.2141 2.9393 -0.6991
H -1.3045 -2.5143 2.0177
C 3.5903 2.0888 -0.9131
H -0.3916 -1.0217 2.1003
C -2.4580 0.7285 1.5258
C -0.0844 -0.5180 -0.5315
N 1.4241 -2.3150 0.1874
H -0.1244 -3.7267 0.4521
H -2.5116 0.5695 -0.6351
C -0.4467 0.8985 -0.0662
C 0.0995 -2.8418 -0.1428
H -1.8085 -1.8550 -0.4577
H 0.0911 -3.1309 -1.1969
C -1.9537 1.1103 0.1361
N 2.0769 1.5863 -2.4442
H -3.4571 1.1465 1.6674
N 3.3999 1.6896 -2.1797
C -1.2119 -1.5195 1.5733
H 1.5175 -2.3168 1.1946
H -0.4336 1.8016 -2.0286
H 1.9778 -0.8276 -1.1976
H -2.1748 2.1694 -0.0159
C -2.5150 -0.7645 1.8183
C 1.4011 -0.9154 -0.2770
H 4.0748 1.4842 -2.8926
H -2.8207 -0.9015 2.8578
C -0.8767 -1.6870 0.0885
N 2.4315 2.2564 -0.3133
C 0.0612 1.9495 -1.0671
H 1.8678 -0.2680 0.4650
H 0.0518 1.0917 0.8897
H -0.2623 -0.5552 -1.6119
H -3.2964 -1.2226 1.2041
C 1.5306 1.9333 -1.2901
H -1.8141 1.2146 2.2650
H 4.5644 2.2435 -0.4828
SMILES: c1nc(C[C@H]2CCCC[C@@H]3CNC[C@@H]32)n[nH]1

27
C9H13N3O2
C -0.7417 -3.0029 -1.8819
H -0.2601 0.3018 2.1239
C 0.4758 4.3732 1.3936
H -2.2449 -1.3806 -2.1068
O 1.3205 -1.0295 0.4603
C 0.3649 -3.0905 -0.7705
H -0.6950 -1.0292 -2.8791
H 1.3157 -1.3509 -1.5720
H 1.4547 0.6822 2.3576
C 0.5850 0.8578 1.7234
N -0.9119 2.7878 2.0641
C 0.9128 0.3370 0.3407
H 0.8251 5.3638 1.1602
O -0.2297 0.3992 -0.5352
N 1.1565 3.2535 1.2755
H -0.3639 -3.3738 -2.8320
H -1.5943 -3.6232 -1.6148
H 1.7013 0.9291 -0.1280
C -1.1683 -1.4970 -2.0169
C 0.7425 -1.6345 -0.6784
H -0.0526 -3.4359 0.1743
H 1.1809 -3.7511 -1.0514
C 0.2639 2.3088 1.6975
N -0.7535 4.1163 1.8637
C -0.5852 -0.9532 -0.7360
H -1.1910 -1.3061 0.1095
H -1.5073 4.7482 2.0586
SMILES: c1nc(CC2O[C@H]3CCC[C@@H]3O2)n[nH]1

27
C9H13N3O2
C -1.9783 0.5076 -1.7659
H -3.6314 1.6514 -0.8754
C -1.8969 -1.0755 0.1092
C 2.5423 0.2399 0.9471
C -3.1487 -0.2120 0.1860
H 0.6808 -1.6763 0.4628
H -2.6613 0.0715 -2.4983
H -3.9673 -0.7218 -0.3269
H 1.1761 -0.2888 2.4819
N 3.1268 1.3841 0.6382
O -1.0168 -0.7594 1.1852
C 4.4196 -0.3631 0.2319
H -1.3578 1.2443 -2.2718
C -2.7694 1.0577 -0.5779
H -2.1213 1.6815 0.0378
O 0.0764 -0.0461 -0.6314
C 1.1605 0.1661 1.4916
H 0.7404 1.1663 1.5668
H 5.2897 -0.9116 -0.0835
H -2.1032 -2.1473 0.1053
N 4.3329 0.9744 0.1827
C -1.1281 -0.5969 -1.1554
H -0.8938 -1.4077 -1.8480
N 3.3051 -0.8697 0.7142
C 0.2642 -0.6709 0.6130
H -3.4450 -0.0438 1.2191
H 5.0047 1.6462 -0.1383
SMILES: c1nc(C[C@@H]2O[C@@H]3CCC[C@@H]3O2)n[nH]1

36
C12H12N10S2
N -0.9138 0.2546 2.3149
C -1.3361 -1.7961 1.1247
C -1.3612 1.1136 -1.6184
C 1.7313 -2.0005 0.7361
C 2.4862 0.5864 -1.5995
N -1.0050 1.2005 -2.8948
H -0.1592 0.7147 2.8091
C -0.0059 2.9789 -1.1999
C 1.4477 -1.3438 -1.7495
N -0.3176 3.1796 1.2351
H -2.5691 0.7759 1.1598
H 1.6184 -0.3707 2.1161
H 2.8849 1.5393 -1.9028
N 2.5623 0.0671 -0.3952
C -0.8624 2.0118 -0.6760
H 0.8920 -2.1469 -2.1985
C -0.3384 -0.6962 1.3598
H -2.1905 1.8867 2.4776
H -2.0284 0.2999 -1.3605
H 1.5833 -0.0128 -3.4092
H 1.1753 -2.9009 0.4699
H 2.7010 -2.3229 1.1170
C -1.0012 2.1735 0.7462
N 1.8274 -0.2285 -2.4585
N -2.3266 -1.6268 0.1911
N -3.1247 -2.6490 0.1425
C -1.7571 1.2724 1.6913
N 0.3466 3.0505 -2.4915
N -1.3467 -2.9351 1.7923
C 1.9179 -1.1508 -0.4783
N -0.1546 2.1550 -3.3069
C 1.0020 -1.2281 1.8398
S 0.5400 3.9973 0.0693
H -0.1684 -0.2274 0.3862
H 0.8628 -1.8528 2.7216
S -2.6121 -3.7683 1.2388
SMILES: c1nc(CC[C@H](NCc2nsc3nnncc23)c2nnsn2)c[nH]1

33
C12H18N2O
C -2.7491 0.4502 0.8968
H -1.3113 1.8301 -2.6315
C 3.3014 -1.4053 2.3862
C -2.7160 1.6652 -0.0914
C 1.7111 -1.9148 1.0764
C 0.6015 0.2367 -0.7625
H -2.9295 0.7609 1.9246
N 3.0747 -1.6123 1.1349
C -1.2507 1.7083 -0.4846
C -0.6614 2.1455 -1.8130
H -0.0297 -2.3914 -0.0076
H 1.5291 2.0147 -1.6496
O 2.2278 -1.5327 3.1916
H 4.2327 -1.1457 2.8573
H 1.1430 0.5649 0.1311
H -3.0808 2.5798 0.3722
H -3.5440 -0.2404 0.6195
N -1.4410 -0.2603 0.8143
C 1.2116 -1.8587 2.3301
C 0.6839 1.3571 -1.8475
H 0.2375 -2.0110 2.7541
C -0.8818 0.2379 -0.4394
H -0.5127 3.2196 -1.9048
H 0.8511 0.9168 -2.8311
H -1.4153 -0.2673 -1.2588
H -3.3379 1.4583 -0.9638
C 1.1826 -1.0874 -1.2312
H 1.4466 -3.1343 -0.6261
H -0.8465 0.0811 1.5625
H 0.6869 -1.3821 -2.1602
C 1.0270 -2.2162 -0.2107
H 2.2423 -0.9569 -1.4598
H -0.6828 2.1896 0.3221
SMILES: c1nc(CC[C@H]2CC[C@H]3CCN[C@H]23)co1

33
C12H18N2O
H 1.0630 2.8287 -1.3358
H -1.9853 0.0693 -1.9649
H -1.1746 -0.4057 0.1812
C -1.3202 -0.1146 3.1613
H -0.5047 1.8662 0.3036
H -0.9856 -1.4120 -3.5153
H -2.0080 0.6532 3.4598
H 0.6043 -0.6752 -3.2840
C -0.8976 0.1243 -1.9404
H -0.7809 -2.6264 -1.4081
C 0.2930 1.2097 -0.0685
H 2.0279 1.9787 0.9251
C 1.3811 1.1007 0.9923
O -1.7655 -1.4080 3.2396
H 0.3373 1.9455 2.6817
N 0.3220 -1.4491 2.4743
H -1.1763 2.2693 -2.1457
H 1.6540 1.2088 -1.7275
H 0.8655 -2.7456 -2.0604
C -0.7175 -2.1347 2.8087
C 0.1019 -2.0478 -1.7197
C -0.3636 -0.1157 -0.4976
H 0.7727 -1.6791 0.2096
C -0.4007 1.5245 -2.3361
N 0.6177 -1.1889 -0.6625
C 0.8653 1.0227 2.4318
C 0.7802 1.7780 -1.4018
H -0.8427 -3.2024 2.7858
H -0.1405 1.5840 -3.3932
C -0.2938 -1.0223 -2.7704
C -0.0519 -0.1203 2.6963
H 1.7177 0.9491 3.1102
H 2.0061 0.2351 0.7706
SMILES: c1nc(CC[C@H]2CC[C@H]3CCN[C@@H]23)co1